# Bond strengths (computed, gas phase, 298.15 K, some bonds left out, from a machine-learned potential, ±1.8 kJ/mol)

## O=C(O)N(S)C1CCC1

bond: radicals formed | bond dissociation enthalpy (kJ/mol)
C-O: O=[C]N(S)C1CCC1 + hydroxyl radical, [OH] | 450.0
C-N: O=[C]O + S[N]C1CCC1 | 339.3
N-S: O=C(O)[N]C1CCC1 + sulfanyl radical, [SH] | 280.8
C-N: O=C(O)[N]S + [CH]1CCC1 | 313.1
S-H: O=C(O)N([S])C1CCC1 + hydrogen atom, [H] | 303.2
C-H: O=C(O)N(S)[C]1CCC1 + hydrogen atom, [H] | 405.9
C-H: O=C(O)N(S)C1[CH]CC1 + hydrogen atom, [H] | 422.2
C-H: O=C(O)N(S)C1C[CH]C1 + hydrogen atom, [H] | 421.6

## O=C(O)NC(=O)O

C-O: O=[C]NC(=O)O + hydroxyl radical, [OH] | 471.5
C-N: O=[C]O + [NH]C(=O)O | 449.4
O-H: [O]C(=O)NC(=O)O + hydrogen atom, [H] | 479.0
N-H: O=C(O)[N]C(=O)O + hydrogen atom, [H] | 504.9

## O=C(O)NC1CC1

C-O: O=[C]NC1CC1 + hydroxyl radical, [OH] | 456.6
C-N: O=[C]O + [NH]C1CC1 | 401.1
C-N: [NH]C(=O)O + [CH]1CC1 | 441.1
O-H: [O]C(=O)NC1CC1 + hydrogen atom, [H] | 458.2
N-H: O=C(O)[N]C1CC1 + hydrogen atom, [H] | 424.5
C-H: O=C(O)N[C]1CC1 + hydrogen atom, [H] | 428.9
C-H: O=C(O)NC1[CH]C1 + hydrogen atom, [H] | 457.7

## O=C(O)NCCO

C-O: O=[C]NCCO + hydroxyl radical, [OH] | 458.5
C-N: O=[C]O + [NH]CCO | 423.8
C-N: [NH]C(=O)O + [CH2]CO | 413.2
C-C: [CH2]NC(=O)O + [CH2]O | 344.8
C-O: [CH2]CNC(=O)O + hydroxyl radical, [OH] | 402.3
O-H: [O]C(=O)NCCO + hydrogen atom, [H] | 461.7
N-H: O=C(O)[N]CCO + hydrogen atom, [H] | 453.4
C-H: O=C(O)N[CH]CO + hydrogen atom, [H] | 395.3
C-H: O=C(O)NC[CH]O + hydrogen atom, [H] | 388.6
O-H: [O]CCNC(=O)O + hydrogen atom, [H] | 442.6

## O=C(O)NCCl

C-O: O=[C]NCCl + hydroxyl radical, [OH] | 462.8
C-N: O=[C]O + [NH]CCl | 422.8
C-N: [NH]C(=O)O + [CH2]Cl | 401.3
C-Cl: [CH2]NC(=O)O + chlorine atom, [Cl] | 330.1
O-H: [O]C(=O)NCCl + hydrogen atom, [H] | 466.3
N-H: O=C(O)[N]CCl + hydrogen atom, [H] | 468.8
C-H: O=C(O)N[CH]Cl + hydrogen atom, [H] | 401.0

## O=C(O)NCO

C-O: O=[C]NCO + hydroxyl radical, [OH] | 462.7
C-N: O=[C]O + [NH]CO | 429.6
C-N: [NH]C(=O)O + [CH2]O | 415.0
C-O: [CH2]NC(=O)O + hydroxyl radical, [OH] | 391.4
O-H: [O]C(=O)NCO + hydrogen atom, [H] | 466.2
N-H: O=C(O)[N]CO + hydrogen atom, [H] | 460.1
C-H: O=C(O)N[CH]O + hydrogen atom, [H] | 395.6
O-H: [O]CNC(=O)O + hydrogen atom, [H] | 450.1

## O=C(O)NCl

C-N: O=[C]O + [NH]Cl | 350.4
Cl-N: [NH]C(=O)O + chlorine atom, [Cl] | 263.7
O-H: [O]C(=O)NCl + hydrogen atom, [H] | 461.8
N-H: O=C(O)[N]Cl + hydrogen atom, [H] | 404.1

## O=C(O)Nc1ccco1

C-O: O=[C]Nc1ccco1 + hydroxyl radical, [OH] | 459.3
C-N: O=[C]O + [NH]c1ccco1 | 319.6
C-N: [NH]C(=O)O + [c]1ccco1 | 495.0
N-H: O=C(O)[N]c1ccco1 + hydrogen atom, [H] | 359.7
C-H: O=C(O)Nc1[c]cco1 + hydrogen atom, [H] | 510.8
C-H: O=C(O)Nc1c[c]co1 + hydrogen atom, [H] | 501.4
C-H: O=C(O)Nc1cc[c]o1 + hydrogen atom, [H] | 506.1